Computed forces (kcal/mol/Å, ±0.2) and positions (Å), distorted molecules. Atoms in the order of the SMILES, hydrogens last

O=C1NC(=O)[C@@H](C2CC2)[C@@H]1Cc1ccccc1

Energy above the relaxed shape: 32.4 kcal/mol

atom Fx Fy Fz x y z
O1 -1.5 4.4 -0.9 1.633 -0.385 3.705
C2 1.8 -11.7 -3.4 1.165 0.330 2.854
N3 -13.5 29.5 -16.6 0.879 1.672 3.015
C4 -44.0 156.8 5.3 0.333 2.283 1.895
O5 60.2 -194.9 11.8 -0.086 3.664 1.833
C6 -3.3 12.7 2.1 0.282 1.241 0.784
C7 0.8 1.8 -1.5 1.125 1.672 -0.388
C8 -0.4 -1.1 0.3 0.546 2.589 -1.420
C9 -0.3 -0.3 -1.0 0.797 1.143 -1.756
C10 0.6 0.7 2.4 0.755 -0.062 1.445
C11 -0.1 0.0 -0.3 -0.305 -1.170 1.504
C12 -0.3 0.2 -0.1 -0.722 -1.605 0.127
C13 0.1 0.2 0.2 0.148 -2.352 -0.670
C14 0.3 -0.4 -0.2 -0.203 -2.704 -1.966
C15 0.2 -0.4 -1.0 -1.433 -2.315 -2.488
C16 -1.1 0.5 0.3 -2.310 -1.579 -1.702
C17 0.6 -0.4 -0.1 -1.955 -1.227 -0.402
H18 -0.2 1.3 0.6 1.034 2.163 3.881
H19 0.0 0.0 -0.4 -0.757 1.164 0.455
H20 0.0 0.0 0.4 2.176 1.804 -0.159
H21 0.5 0.1 0.4 -0.477 2.905 -1.278
H22 0.0 -0.1 0.4 1.195 3.334 -1.854
H23 -0.1 -0.1 -0.1 -0.056 0.486 -1.845
H24 -0.3 -0.2 0.4 1.620 0.912 -2.415
H25 -0.3 0.6 -0.1 1.640 -0.450 0.937
H26 0.0 0.2 0.0 0.110 -2.008 2.066
H27 -0.2 0.0 0.1 -1.173 -0.805 2.056
H28 0.1 -0.1 0.0 1.106 -2.658 -0.270
H29 -0.1 0.1 0.1 0.482 -3.284 -2.569
H30 0.2 0.2 0.6 -1.707 -2.590 -3.497
H31 0.5 -0.1 0.1 -3.271 -1.279 -2.096
H32 -0.4 0.3 0.2 -2.644 -0.658 0.208

Bond to hydrogen, length, relaxed length, force on H away from its neighbour:
N3–H18 1.008 1.008 1.1
C6–H19 1.093 1.093 0.1
C7–H20 1.084 1.084 0.1
C8–H21 1.080 1.080 -0.4
C8–H22 1.079 1.079 -0.2
C9–H23 1.080 1.080 0.1
C9–H24 1.079 1.079 -0.4
C10–H25 1.092 1.092 -0.4
C11–H26 1.091 1.091 -0.2
C11–H27 1.091 1.091 0.2
C13–H28 1.082 1.082 0.1
C14–H29 1.081 1.081 -0.2
C15–H30 1.081 1.081 -0.7
C16–H31 1.081 1.081 -0.5
C17–H32 1.082 1.082 0.5

C=C[C@@H](N/C=C/C)[C@H]1CO1

Energy above the relaxed shape: 94.5 kcal/mol

atom Fx Fy Fz x y z
C1 82.6 -21.3 21.0 -1.088 -0.939 1.998
C2 -34.0 28.2 -37.8 -1.057 0.123 1.237
C3 74.8 -21.9 -87.4 0.103 0.725 0.617
N4 -75.9 -77.3 132.1 -0.072 1.064 -0.932
C5 -10.9 -64.1 -123.7 -0.130 -0.019 -1.729
C6 11.8 153.3 140.9 -0.234 -1.455 -1.690
C7 -135.8 -55.7 7.5 -0.309 -2.269 -2.822
C8 52.5 -163.1 -58.1 0.588 2.035 1.213
C9 104.4 -65.0 68.0 1.656 1.980 2.079
O10 -0.3 22.8 16.9 1.838 2.464 0.728
H11 -56.4 18.8 -11.5 -0.061 -1.433 2.307
H12 -27.8 -23.3 18.2 -2.014 -1.244 2.354
H13 -6.6 -1.5 13.3 -1.968 0.561 0.828
H14 -17.0 35.9 22.2 0.914 -0.105 0.501
H15 55.3 59.3 -36.7 0.495 1.801 -1.070
H16 14.1 -18.3 40.6 -0.248 0.364 -2.833
H17 11.7 3.9 -54.8 -0.379 -1.847 -0.595
H18 12.9 19.8 -28.9 -0.453 -1.846 -3.768
H19 68.0 16.5 -19.1 -1.475 -2.794 -2.639
H20 37.1 -46.0 -12.4 0.347 -3.049 -2.719
H21 -116.3 118.6 20.9 -0.184 2.566 1.354
H22 -57.8 69.9 -25.1 2.360 0.930 2.367
H23 13.8 10.6 -6.2 1.637 2.660 2.921

Bond to hydrogen, length, relaxed length, force on H away from its neighbour:
C1–H11 1.181 1.084 -59.9
C1–H12 1.038 1.079 37.9
C2–H13 1.090 1.083 -0.1
C3–H14 1.166 1.100 -39.6
N4–H15 0.940 1.009 85.2
C5–H16 1.174 1.084 -45.5
C6–H17 1.172 1.081 -53.9
C7–H18 1.046 1.091 32.4
C7–H19 1.292 1.090 -70.8
C7–H20 1.024 1.090 57.5
C8–H21 0.948 1.086 164.3
C9–H22 1.297 1.083 -93.6
C9–H23 1.082 1.082 1.6

CS/C=C(/C1CC1)[S@@](C)=O

Energy above the relaxed shape: 8.5 kcal/mol

atom Fx Fy Fz x y z
C1 32.9 -12.7 -34.4 0.835 1.350 3.455
S2 1.6 12.5 -7.2 0.603 -0.183 2.483
C3 -17.8 12.9 10.4 0.306 0.551 0.900
C4 17.4 -10.6 3.5 0.468 -0.073 -0.269
C5 -51.2 6.7 59.4 0.087 0.407 -1.619
C6 18.5 52.0 -13.3 -0.850 1.586 -1.727
C7 -27.3 -17.0 -15.6 -1.371 0.243 -2.006
S8 -7.5 13.2 -17.5 1.386 -1.647 -0.265
C9 -32.3 27.4 -7.4 -0.057 -2.694 -0.272
O10 7.8 -4.1 2.7 1.927 -1.738 -1.645
H11 -13.8 -9.9 9.0 1.727 1.900 3.082
H12 3.8 -2.7 21.9 0.969 1.022 4.453
H13 -24.6 17.8 0.2 -0.027 1.943 3.356
H14 10.7 -13.1 0.8 -0.219 1.527 0.929
H15 34.3 -7.5 -38.6 0.798 0.273 -2.343
H16 -11.3 -18.9 25.1 -0.610 2.263 -2.597
H17 8.5 -15.2 -17.5 -1.189 2.145 -0.828
H18 4.2 0.8 18.3 -1.607 0.002 -3.059
H19 18.4 0.0 -12.7 -2.104 -0.133 -1.265
H20 12.5 -30.6 -3.2 0.250 -3.696 -0.323
H21 0.3 1.5 4.3 -0.628 -2.541 0.641
H22 14.9 -2.6 12.0 -0.709 -2.443 -1.140

Bond to hydrogen, length, relaxed length, force on H away from its neighbour:
C1–H11 1.112 1.086 -19.0
C1–H12 1.059 1.086 22.0
C1–H13 1.051 1.088 30.2
C3–H14 1.109 1.085 -16.6
C5–H15 1.024 1.080 52.1
C6–H16 1.128 1.079 -33.1
C6–H17 1.112 1.079 -24.4
C7–H18 1.106 1.079 -18.5
C7–H19 1.108 1.081 -20.7
C9–H20 1.049 1.087 33.0
C9–H21 1.088 1.089 3.7
C9–H22 1.114 1.089 -18.7

O=C(O)C/C=C\C=N\c1ccc([N+](=O)[O-])cc1

Energy above the relaxed shape: 22.3 kcal/mol

atom Fx Fy Fz x y z
O1 -1.0 -0.8 -0.4 4.128 2.366 1.489
C2 1.4 0.6 0.2 3.235 1.735 0.994
O3 -1.0 -0.7 -0.3 2.356 1.048 1.727
C4 0.1 0.7 -0.5 3.021 1.641 -0.516
C5 -2.4 1.3 0.8 3.466 0.314 -1.048
C6 -2.2 -6.5 -5.4 2.708 -0.776 -1.256
C7 -44.5 -50.6 -37.8 1.282 -0.901 -0.986
N8 -1.3 -13.3 -14.5 0.682 -0.228 -0.073
C9 -2.3 1.8 2.3 -0.713 -0.369 0.071
C10 -0.1 0.5 -1.4 -1.572 -0.409 -1.029
C11 0.5 -0.1 0.9 -2.942 -0.527 -0.837
C12 1.1 0.0 0.2 -3.426 -0.605 0.459
N13 -0.3 0.0 -1.3 -4.873 -0.734 0.665
O14 -0.3 0.0 1.0 -5.274 -0.831 1.814
O15 0.2 -0.1 0.4 -5.586 -0.737 -0.328
C16 -1.0 -0.3 0.0 -2.593 -0.550 1.568
C17 0.8 0.5 -0.1 -1.230 -0.417 1.367
H18 1.4 0.9 1.3 1.710 0.604 1.131
H19 0.1 -0.1 -0.2 1.964 1.806 -0.729
H20 -0.2 -0.1 0.1 3.613 2.433 -0.965
H21 0.5 -0.4 0.1 4.516 0.238 -1.299
H22 -0.2 0.1 0.5 3.171 -1.645 -1.705
H23 50.9 66.6 53.9 0.564 -1.849 -1.761
H24 -0.2 -0.1 0.9 -1.175 -0.315 -2.030
H25 0.0 0.0 -0.3 -3.630 -0.551 -1.666
H26 0.1 0.0 -0.2 -3.017 -0.604 2.558
H27 -0.2 -0.1 -0.1 -0.552 -0.357 2.207

Bond to hydrogen, length, relaxed length, force on H away from its neighbour:
O3–H18 0.985 0.985 -2.1
C4–H19 1.091 1.091 -0.1
C4–H20 1.086 1.086 -0.2
C5–H21 1.082 1.082 0.5
C6–H22 1.082 1.082 -0.4
C7–H23 1.419 1.092 -99.7
C10–H24 1.081 1.081 -0.9
C11–H25 1.078 1.078 0.2
C16–H26 1.078 1.078 -0.2
C17–H27 1.081 1.081 -0.2

C1=C(c2cccs2)[C@@H]2CC[C@H]1C2

Energy above the relaxed shape: 13.4 kcal/mol

atom Fx Fy Fz x y z
C1 18.7 21.9 11.6 -0.370 -1.521 -0.512
C2 2.2 -48.2 -44.6 -0.113 -0.432 0.282
C3 -33.8 38.9 38.1 -0.871 0.132 1.311
C4 40.9 21.3 1.0 -0.716 1.370 1.916
C5 -26.9 -14.7 -1.3 -1.668 1.707 2.913
C6 58.7 17.8 -26.8 -2.660 0.726 3.006
S7 -11.1 -13.7 -1.0 -2.306 -0.571 1.949
C8 61.1 57.4 49.1 1.129 0.144 -0.282
C9 -26.0 -39.0 7.3 0.839 0.823 -1.623
C10 -3.8 26.6 -58.3 0.521 -0.455 -2.472
C11 -21.0 -5.2 37.1 0.755 -1.613 -1.551
C12 22.4 -52.4 -27.5 1.908 -1.059 -0.680
H13 -14.9 -11.5 -0.3 -1.252 -2.109 -0.498
H14 -24.3 -17.7 3.5 0.166 2.030 1.694
H15 3.8 -10.9 -9.8 -1.693 2.624 3.512
H16 -29.3 -2.1 22.3 -3.493 0.699 3.623
H17 -22.3 -11.3 -14.9 1.739 0.793 0.422
H18 22.6 11.6 -9.6 1.667 1.367 -1.985
H19 -12.9 10.6 -4.1 0.003 1.477 -1.507
H20 -5.9 3.5 13.7 1.202 -0.529 -3.354
H21 11.2 0.3 11.5 -0.492 -0.445 -2.927
H22 6.0 -8.9 -2.9 0.834 -2.567 -2.037
H23 -7.3 18.2 -8.5 2.199 -1.784 0.116
H24 -8.1 7.6 14.3 2.783 -0.895 -1.348

Bond to hydrogen, length, relaxed length, force on H away from its neighbour:
C1–H13 1.060 1.080 18.8
C4–H14 1.124 1.079 -30.2
C5–H15 1.096 1.078 -14.6
C6–H16 1.037 1.076 36.9
C8–H17 1.135 1.087 -27.7
C9–H18 1.055 1.090 27.0
C9–H19 1.068 1.089 16.1
C10–H20 1.117 1.091 -14.6
C10–H21 1.111 1.088 -14.9
C11–H22 1.074 1.086 9.7
C12–H23 1.115 1.088 -19.8
C12–H24 1.113 1.091 -13.8

Br[SiH2]Cc1ccccc1

Energy above the relaxed shape: 30.1 kcal/mol

atom Fx Fy Fz x y z
Br1 9.0 4.4 -0.1 -4.021 -0.600 2.340
Si2 -20.3 -9.4 -15.5 -1.852 -0.257 1.827
C3 63.4 -0.2 56.6 -1.734 -0.312 -0.081
C4 31.2 -37.9 -26.2 -0.270 -0.029 -0.355
C5 -13.7 42.0 28.6 0.642 -1.135 -0.605
C6 -50.2 4.9 -1.1 2.002 -0.876 -0.816
C7 -117.7 -36.0 29.4 2.489 0.391 -0.963
C8 70.5 138.1 -4.6 1.584 1.385 -0.820
C9 -98.1 7.1 3.7 0.298 1.248 -0.486
H10 6.9 -6.9 1.2 -1.144 -1.341 2.480
H11 -0.6 7.4 0.4 -1.390 1.013 2.367
H12 -32.5 29.1 -25.0 -2.346 0.453 -0.409
H13 -16.6 -20.1 -12.1 -1.951 -1.290 -0.410
H14 -2.7 -3.8 -4.1 0.301 -2.148 -0.467
H15 35.6 -50.0 -6.0 2.641 -1.657 -0.955
H16 133.6 25.8 -31.5 3.407 0.525 -1.205
H17 -28.4 -68.4 -0.7 2.018 2.533 -0.890
H18 30.7 -26.1 6.9 -0.428 2.130 -0.489

Bond to hydrogen, length, relaxed length, force on H away from its neighbour:
Si2–H10 1.450 1.470 9.1
Si2–H11 1.455 1.471 6.4
C3–H12 1.033 1.091 48.7
C3–H13 1.054 1.091 25.8
C5–H14 1.078 1.082 3.9
C6–H15 1.019 1.081 61.5
C7–H16 0.959 1.081 139.5
C8–H17 1.229 1.081 -73.9
C9–H18 1.142 1.083 -39.7